Conformers of C=CC/C=C(/O)Cc1ccc(C)cc1 (calculated, gas phase, atoms numbered as in the SMILES, hydrogens last, machine-learned potential, ±0.4 kJ/mol)

conformer: shape | ΔE (kJ/mol)
- 1: C1-C2-C3-C4 -5°; C2-C3-C4-C5 100°; C4-C5-O6-H21 158°; C4-C5-C7-C8 -127°; C5-C7-C8-C9 74° | 0.00
- 2: C1-C2-C3-C4 118°; C2-C3-C4-C5 103°; C4-C5-O6-H21 1°; C4-C5-C7-C8 -76°; C5-C7-C8-C9 124° | 1.28
- 3: C1-C2-C3-C4 119°; C2-C3-C4-C5 108°; C4-C5-O6-H21 5°; C4-C5-C7-C8 -100°; C5-C7-C8-C9 98° | 1.34
- 4: C1-C2-C3-C4 119°; C2-C3-C4-C5 102°; C4-C5-O6-H21 1°; C4-C5-C7-C8 -79°; C5-C7-C8-C9 124° | 1.47
- 5: C1-C2-C3-C4 -9°; C2-C3-C4-C5 105°; C4-C5-O6-H21 -5°; C4-C5-C7-C8 94°; C5-C7-C8-C9 -113° | 2.59